# Bond dissociation enthalpies (calculated, gas phase, 298.15 K, ±2 kJ/mol)

## CC(C)c1ccc(C(C)(C)C)[nH]1

| bond | radicals formed | bond dissociation enthalpy (kJ/mol) |
| --- | --- | --- |
| C-H | CC(C)c1[c]cc(C(C)(C)C)[nH]1 + hydrogen atom, [H] | 498.1 |
| C-H | CC(C)c1c[c]c(C(C)(C)C)[nH]1 + hydrogen atom, [H] | 496.7 |
| C-C | isopropyl radical, C[CH]C + CC(C)(C)c1cc[c][nH]1 | 452.9 |
| C-C | CC(C)c1cc[c][nH]1 + tert-butyl radical, C[C](C)C | 447.9 |
| C-H | [CH2]C(C)(C)c1ccc(C(C)C)[nH]1 + hydrogen atom, [H] | 425.4 |
| C-H | [CH2]C(C)c1ccc(C(C)(C)C)[nH]1 + hydrogen atom, [H] | 423.6 |
| N-H | CC(C)C1=CC=C(C(C)(C)C)[N]1 + hydrogen atom, [H] | 369.2 |
| C-H | C[C](C)c1ccc(C(C)(C)C)[nH]1 + hydrogen atom, [H] | 349.3 |
| C-C | methyl radical, [CH3] + C[CH]c1ccc(C(C)(C)C)[nH]1 | 310.2 |
| C-C | C[C](C)c1ccc(C(C)C)[nH]1 + methyl radical, [CH3] | 308.8 |

## CSc1cc(C(C)=O)on1

| bond | radicals formed | bond dissociation enthalpy (kJ/mol) |
| --- | --- | --- |
| C-H | CSc1[c]c(C(C)=O)on1 + hydrogen atom, [H] | 513.8 |
| C-C | CSc1c[c]on1 + acetyl radical, C[C]=O | 430.2 |
| C-H | [CH2]Sc1cc(C(C)=O)on1 + hydrogen atom, [H] | 401.8 |
| C-H | [CH2]C(=O)c1cc(SC)no1 + hydrogen atom, [H] | 400.8 |
| C-S | C[S] + CC(=O)c1c[c]no1 | 386.2 |
| C-C | CSc1cc([C]=O)on1 + methyl radical, [CH3] | 371.4 |
| C-S | methyl radical, [CH3] + CC(=O)c1cc([S])no1 | 307.1 |

## CSc1nccc([Si](C)(C)C)n1

| bond | radicals formed | bond dissociation enthalpy (kJ/mol) |
| --- | --- | --- |
| C-H | CSc1nc[c]c([Si](C)(C)C)n1 + hydrogen atom, [H] | 476.0 |
| C-H | CSc1n[c]cc([Si](C)(C)C)n1 + hydrogen atom, [H] | 441.2 |
| C-H | [CH2][Si](C)(C)c1ccnc(SC)n1 + hydrogen atom, [H] | 423.5 |
| C-Si | CSc1n[c]ccn1 + C[Si](C)C | 405.9 |
| C-H | [CH2]Sc1nccc([Si](C)(C)C)n1 + hydrogen atom, [H] | 396.5 |
| C-Si | CSc1nccc([Si](C)C)n1 + methyl radical, [CH3] | 383.5 |
| C-S | C[S] + C[Si](C)(C)c1ccn[c]n1 | 360.5 |
| C-S | methyl radical, [CH3] + C[Si](C)(C)c1ccnc([S])n1 | 322.2 |

## CC(=O)OCC(=O)OC(C)Cc1ccccc1

| bond | radicals formed | bond dissociation enthalpy (kJ/mol) |
| --- | --- | --- |
| C-H | CC(=O)OCC(=O)OC(C)Cc1cc[c]cc1 + hydrogen atom, [H] | 472.0 |
| C-H | CC(=O)OCC(=O)OC(C)Cc1[c]cccc1 + hydrogen atom, [H] | 470.7 |
| C-H | CC(=O)OCC(=O)OC(C)Cc1c[c]ccc1 + hydrogen atom, [H] | 470.6 |
| C-C | [CH2]C(C)OC(=O)COC(C)=O + phenyl radical, [c]1ccccc1 | 437.4 |
| C-H | [CH2]C(Cc1ccccc1)OC(=O)COC(C)=O + hydrogen atom, [H] | 432.0 |
| C-O | CC(=O)OC[C]=O + CC([O])Cc1ccccc1 | 426.9 |
| C-O | acetyl radical, C[C]=O + CC(Cc1ccccc1)OC(=O)C[O] | 426.1 |
| C-H | C[C](Cc1ccccc1)OC(=O)COC(C)=O + hydrogen atom, [H] | 416.0 |
| C-H | [CH2]C(=O)OCC(=O)OC(C)Cc1ccccc1 + hydrogen atom, [H] | 413.8 |
| C-C | methyl radical, [CH3] + CC(Cc1ccccc1)OC(=O)CO[C]=O | 402.5 |
| C-O | CC(=O)OCC([O])=O + C[CH]Cc1ccccc1 | 393.7 |
| C-H | CC(=O)O[CH]C(=O)OC(C)Cc1ccccc1 + hydrogen atom, [H] | 391.9 |
| C-C | CC(=O)OCC(=O)O[CH]Cc1ccccc1 + methyl radical, [CH3] | 382.8 |
| C-H | CC(=O)OCC(=O)OC(C)[CH]c1ccccc1 + hydrogen atom, [H] | 380.0 |
| C-C | [CH2]OC(C)=O + CC(Cc1ccccc1)O[C]=O | 379.7 |
| C-O | CC([O])=O + [CH2]C(=O)OC(C)Cc1ccccc1 | 348.0 |
| C-C | C[CH]OC(=O)COC(C)=O + benzyl radical, [CH2]c1ccccc1 | 327.8 |

## C=CC1CCCC(OC)C1

| bond | radicals formed | bond dissociation enthalpy (kJ/mol) |
| --- | --- | --- |
| C-H | [CH]=CC1CCCC(OC)C1 + hydrogen atom, [H] | 464.8 |
| C-H | C=[C]C1CCCC(OC)C1 + hydrogen atom, [H] | 451.5 |
| C-H | C=CC1[CH]C(OC)CCC1 + hydrogen atom, [H] | 417.5 |
| C-C | vinyl radical, [CH]=C + COC1C[CH]CCC1 | 416.8 |
| C-H | C=CC1CC[CH]C(OC)C1 + hydrogen atom, [H] | 416.4 |
| C-H | C=CC1[CH]CCC(OC)C1 + hydrogen atom, [H] | 415.8 |
| C-H | C=CC1C[CH]CC(OC)C1 + hydrogen atom, [H] | 413.3 |
| C-H | [CH2]OC1CCCC(C=C)C1 + hydrogen atom, [H] | 399.6 |
| C-H | C=CC1CCC[C](OC)C1 + hydrogen atom, [H] | 397.7 |
| C-O | C=CC1C[CH]CCC1 + methoxy radical, C[O] | 361.5 |
| C-O | C=CC1CCCC([O])C1 + methyl radical, [CH3] | 349.2 |
| C-H | C=C[C]1CCCC(OC)C1 + hydrogen atom, [H] | 348.9 |